A relaxed molecule: computed positions (Å); atoms in the order of the SMILES, hydrogens last

COC/C=C/C=C/C=C\C#N

Bonds of each atom but hydrogen, with their lengths:
C1: O2 1.410, H12 1.094, H13 1.094, H14 1.084
O2: C1 1.410, C3 1.402
C3: O2 1.402, C4 1.490, H15 1.098, H16 1.100
C4: C3 1.490, C5 1.339, H17 1.086
C5: C4 1.339, C6 1.446, H18 1.082
C6: C5 1.446, C7 1.349, H19 1.087
C7: C6 1.349, C8 1.441, H20 1.084
C8: C7 1.441, C9 1.349, H21 1.083
C9: C8 1.349, C10 1.427, H22 1.079
C10: C9 1.427, N11 1.159
N11: C10 1.159

Double bonds: C4=C5, C6=C7, C8=C9
Triple bond: C10#N11

C4=C5 E: C3 and C6 on opposite sides
C6=C7 E: C5 and C8 on opposite sides
C8=C9 Z: C7 and C10 on the same side

Positions:
C1 0.731 -0.786 4.186
O2 0.547 -0.582 2.803
C3 1.452 -1.343 2.049
C4 1.245 -1.109 0.592
C5 0.325 -0.284 0.076
C6 0.166 -0.092 -1.348
C7 -0.752 0.727 -1.901
C8 -0.874 0.885 -3.328
C9 -1.768 1.683 -3.947
C10 -2.709 2.473 -3.222
N11 -3.477 3.116 -2.638
H12 0.576 -1.836 4.453
H13 1.738 -0.491 4.497
H14 0.001 -0.173 4.703
H15 2.485 -1.085 2.319
H16 1.328 -2.413 2.271
H17 1.904 -1.663 -0.070
H18 -0.329 0.265 0.741
H19 0.831 -0.651 -2.001
H20 -1.425 1.292 -1.266
H21 -0.192 0.316 -3.947
H22 -1.805 1.752 -5.023